Deprotonation enthalpies (calculated, isolated molecules, 298.15 K, machine-learned potential, ±2 kJ/mol):

O=S(=O)(O)Cc1ccc(Cl)cc1:

| ion formed | atom | deprotonation enthalpy (kJ/mol) |
| --- | --- | --- |
| O=S(=O)([O-])Cc1ccc(Cl)cc1 | O | 1307.5 |
| O=S(=O)(O)[CH-]c1ccc(Cl)cc1 | C | 1446.5 |

C#CC1CCN(Cc2ccccc2)C1:

| ion formed | atom | deprotonation enthalpy (kJ/mol) |
| --- | --- | --- |
| [C-]#CC1CCN(Cc2ccccc2)C1 | C | 1579.8 |

CCNS(=O)(=O)c1cccc(OC)c1:

| ion formed | atom | deprotonation enthalpy (kJ/mol) |
| --- | --- | --- |
| CC[N-]S(=O)(=O)c1cccc(OC)c1 | N | 1436.1 |

CN(C)C1(C=O)CCCCN1:

| ion formed | atom | deprotonation enthalpy (kJ/mol) |
| --- | --- | --- |
| CN(C)C1(C=O)CCCC[N-]1 | N | 1555.0 |

N#Cc1ccc(S)nn1:

| ion formed | atom | deprotonation enthalpy (kJ/mol) |
| --- | --- | --- |
| N#Cc1ccc([S-])nn1 | S | 1341.6 |

CCN[N+](=O)[O-]:

| ion formed | atom | deprotonation enthalpy (kJ/mol) |
| --- | --- | --- |
| CC[N-][N+](=O)[O-] | N | 1430.0 |